**Conformers (calculated, gas phase, atoms numbered as in the SMILES, hydrogens last, ±0.4 kJ/mol)**

CO[C@@]1([C@@H](C)CO)[C@@H](C(F)F)CCC[C@@H]1Cl

conformer: shape, relative energy (kJ/mol)
- 1: C1-O2-C3-C4 -63°; O2-C3-C4-C5 180°; C3-C4-C6-O7 -76°; C4-C6-O7-H26 -175°; C3-C8-C9-F10 82°; O2 on C3 axial; C4 on C3 equatorial; C9 on C8 equatorial; Cl16 on C15 axial, 0.00
- 2: C1-O2-C3-C4 63°; O2-C3-C4-C5 -95°; C3-C4-C6-O7 155°; C4-C6-O7-H26 -75°; C3-C8-C9-F10 -63°; O2 on C3 axial; C4 on C3 equatorial; C9 on C8 equatorial; Cl16 on C15 axial, 1.92
- 3: C1-O2-C3-C4 64°; O2-C3-C4-C5 48°; C3-C4-C6-O7 -79°; C4-C6-O7-H26 -170°; C3-C8-C9-F10 -179°; O2 on C3 equatorial; C4 on C3 axial; C9 on C8 axial; Cl16 on C15 equatorial, 2.24
- 4: C1-O2-C3-C4 57°; O2-C3-C4-C5 -74°; C3-C4-C6-O7 -67°; C4-C6-O7-H26 81°; C3-C8-C9-F10 -175°, 9.99
- 5: C1-O2-C3-C4 159°; O2-C3-C4-C5 60°; C3-C4-C6-O7 89°; C4-C6-O7-H26 -14°; C3-C8-C9-F10 86°, 13.51

CO[C@@]1([C@H](C)CO)[C@@H](Cl)CCC[C@H]1C(F)F

- 1: C1-O2-C3-C4 -62°; O2-C3-C4-C5 -36°; C3-C4-C6-O7 -56°; C4-C6-O7-H26 -175°; C12-C13-C14-F15 -29°; O2 on C3 axial; C4 on C3 equatorial; Cl9 on C8 equatorial; C14 on C13 equatorial, 0.00
- 2: C1-O2-C3-C4 -59°; O2-C3-C4-C5 -48°; C3-C4-C6-O7 -54°; C4-C6-O7-H26 -53°; C12-C13-C14-F15 -80°, 9.58
- 3: C1-O2-C3-C4 -57°; O2-C3-C4-C5 -43°; C3-C4-C6-O7 -167°; C4-C6-O7-H26 -176°; C12-C13-C14-F15 -157°; O2 on C3 axial; C4 on C3 equatorial; Cl9 on C8 equatorial; C14 on C13 equatorial, 15.43
- 4: C1-O2-C3-C4 -72°; O2-C3-C4-C5 88°; C3-C4-C6-O7 -57°; C4-C6-O7-H26 75°; C12-C13-C14-F15 -157°, 15.68
- 5: C1-O2-C3-C4 -53°; O2-C3-C4-C5 -56°; C3-C4-C6-O7 69°; C4-C6-O7-H26 71°; C12-C13-C14-F15 -58°, 16.65

CNc1cccc2cccc(CNC3Cc4ccccc4C3)c12

- 1: C1-N2-C3-C4 10°; C10-C11-C12-N13 -105°; C11-C12-N13-C14 175°; C12-N13-C14-C15 -71°; hydrogen bond N2-H···N13 1.90 Å, 0.00
- 2: C1-N2-C3-C4 9°; C10-C11-C12-N13 -105°; C11-C12-N13-C14 174°; C12-N13-C14-C15 -60°; hydrogen bond N2-H···N13 1.91 Å, 0.18
- 3: C1-N2-C3-C4 -9°; C10-C11-C12-N13 107°; C11-C12-N13-C14 -176°; C12-N13-C14-C15 64°; hydrogen bond N2-H···N13 1.89 Å, 0.24
- 4: C1-N2-C3-C4 9°; C10-C11-C12-N13 -108°; C11-C12-N13-C14 59°; C12-N13-C14-C15 67°; hydrogen bond N2-H···N13 1.89 Å, 1.24
- 5: C1-N2-C3-C4 9°; C10-C11-C12-N13 -111°; C11-C12-N13-C14 59°; C12-N13-C14-C15 61°; hydrogen bond N2-H···N13 1.87 Å, 2.36